Relaxed molecules: calculated positions (Å); atoms in the order of the SMILES, hydrogens last

C[S@@](=O)/C=C/C=C/C=C/OC(F)(F)F

{"atoms": ["C", "S", "O", "C", "C", "C", "C", "C", "C", "O", "C", "F", "F", "F", "H", "H", "H", "H", "H", "H", "H", "H", "H"],
 "positions": [[2.629, -2.486, 3.752], [3.349, -1.82, 2.242], [3.169, -2.849, 1.193], [2.116, -0.577, 1.977], [1.376, -0.616, 0.862], [0.392, 0.382, 0.511], [-0.338, 0.32, -0.619], [-1.318, 1.313, -0.992], [-2.005, 1.231, -2.132], [-2.951, 2.195, -2.428], [-3.422, 2.179, -3.691], [-4.294, 3.156, -3.813], [-4.024, 1.026, -3.989], [-2.452, 2.353, -4.589], [3.281, -3.29, 4.085], [1.638, -2.866, 3.515], [2.581, -1.704, 4.507], [2.068, 0.22, 2.709], [1.533, -1.452, 0.187], [0.246, 1.212, 1.194], [-0.185, -0.513, -1.297], [-1.499, 2.148, -0.328], [-1.892, 0.437, -2.855]]}

Bonds of each atom but hydrogen, with their lengths:
C1: S2 1.801, H15 1.087, H16 1.087, H17 1.088
S2: C1 1.801, O3 1.480, C4 1.771
O3: S2 1.480
C4: S2 1.771, C5 1.339, H18 1.083
C5: C4 1.339, C6 1.445, H19 1.086
C6: C5 1.445, C7 1.347, H20 1.085
C7: C6 1.347, C8 1.444, H21 1.085
C8: C7 1.444, C9 1.334, H22 1.082
C9: C8 1.334, O10 1.383, H23 1.080
O10: C9 1.383, C11 1.348
C11: O10 1.348, F12 1.315, F13 1.334, F14 1.333
F12: C11 1.315
F13: C11 1.334
F14: C11 1.333

Double bonds: S2=O3, C4=C5, C6=C7, C8=C9

Angles: C1–S2–O3 107°, C1–S2–C4 96°, O3–S2–C4 107°, S2–C4–C5 119°, C4–C5–C6 124°, C5–C6–C7 123°, C6–C7–C8 124°, C7–C8–C9 122°, C8–C9–O10 120°, C9–O10–C11 116°, O10–C11–F12 108°, O10–C11–F13 112°, O10–C11–F14 112°, F12–C11–F13 109°, F12–C11–F14 109°, F13–C11–F14 107°

C/N=C(\C)B(O)O

{"atoms": ["C", "N", "C", "C", "B", "O", "O", "H", "H", "H", "H", "H", "H", "H", "H"],
 "positions": [[2.003, 0.953, 0.601], [1.018, 0.656, -0.427], [-0.032, 0.005, -0.074], [-0.289, -0.46, 1.339], [-1.083, -0.312, -1.209], [-0.892, 0.193, -2.455], [-2.148, -1.095, -0.851], [2.351, 0.047, 1.103], [2.854, 1.45, 0.147], [1.583, 1.613, 1.365], [-1.238, -0.981, 1.414], [-0.298, 0.386, 2.027], [0.503, -1.133, 1.673], [-1.561, -0.046, -3.097], [-2.775, -1.276, -1.552]]}

Bonds of each atom but hydrogen, with their lengths:
C1: N2 1.454, H8 1.093, H9 1.085, H10 1.093
N2: C1 1.454, C3 1.285
C3: N2 1.285, C4 1.510, B5 1.579
C4: C3 1.510, H11 1.085, H12 1.090, H13 1.092
B5: C3 1.579, O6 1.358, O7 1.369
O6: B5 1.358, H14 0.958
O7: B5 1.369, H15 0.958

Double bond: N2=C3

Angles: C1–N2–C3 118°, N2–C3–C4 124°, N2–C3–B5 117°, C4–C3–B5 120°, C3–B5–O6 119°, C3–B5–O7 116°, O6–B5–O7 124°

N#C[C@@H](CCF)C1CC1

{"atoms": ["N", "C", "C", "C", "C", "F", "C", "C", "C", "H", "H", "H", "H", "H", "H", "H", "H", "H", "H"],
 "positions": [[-2.246, 1.406, 0.157], [-1.372, 0.659, 0.286], [-0.255, -0.284, 0.405], [-0.2, -1.177, -0.841], [-1.426, -2.039, -1.007], [-1.527, -2.905, 0.076], [1.058, 0.444, 0.619], [1.367, 1.71, -0.126], [1.13, 1.744, 1.36], [-0.462, -0.912, 1.274], [-0.077, -0.554, -1.729], [0.679, -1.818, -0.762], [-1.359, -2.646, -1.908], [-2.337, -1.443, -1.037], [1.884, -0.239, 0.768], [2.374, 1.849, -0.489], [0.591, 2.124, -0.752], [0.202, 2.183, 1.697], [1.977, 1.903, 2.01]]}

Bonds of each atom but hydrogen, with their lengths:
N1: C2 1.157
C2: N1 1.157, C3 1.467
C3: C2 1.467, C4 1.534, C7 1.516, H10 1.092
C4: C3 1.534, C5 1.508, H11 1.092, H12 1.091
C5: C4 1.508, F6 1.390, H13 1.088, H14 1.089
F6: C5 1.390
C7: C3 1.516, C8 1.501, C9 1.498, H15 1.082
C8: C7 1.501, C9 1.505, H16 1.079, H17 1.080
C9: C7 1.498, C8 1.505, H18 1.080, H19 1.079

Triple bond: N1#C2

Angles: N1–C2–C3 178°, C2–C3–C4 110°, C2–C3–C7 111°, C4–C3–C7 111°, C3–C4–C5 113°, C4–C5–F6 109°, C3–C7–C8 121°, C3–C7–C9 122°, C8–C7–C9 60°, C7–C8–C9 60°, C7–C9–C8 60°